# Conformers (calculated, gas phase, atoms numbered as in the SMILES, hydrogens last, ±0.1 kcal/mol)

## C(=N/c1cncs1)/N1CN[C@@]23CCCS[C@@H]2CN[C@H]13

conformer	shape	relative energy (kcal/mol)
1	C1-N2-C3-C4 -54°; N2-C1-N8-C9 -32°; N10 on C11 axial; C19 on C11 equatorial; C17 on C16 axial	0.00
2	C1-N2-C3-C4 57°; N2-C1-N8-C9 -162°; N10 on C11 axial; C19 on C11 equatorial; C17 on C16 axial	0.17
3	C1-N2-C3-C4 57°; N2-C1-N8-C9 28°; N10 on C11 axial; C19 on C11 equatorial; C17 on C16 axial	0.86

## C(=N/c1cncs1)/N1CN[C@@]23CCCS[C@H]2CN[C@H]13

conformer	shape	relative energy (kcal/mol)
1	C1-N2-C3-C4 141°; N2-C1-N8-C9 -45°; N10 on C11 axial; C19 on C11 equatorial; C17 on C16 equatorial	0.00
2	C1-N2-C3-C4 53°; N2-C1-N8-C9 176°; N10 on C11 axial; C19 on C11 equatorial; C17 on C16 equatorial	0.60
3	C1-N2-C3-C4 54°; N2-C1-N8-C9 36°	0.63
4	C1-N2-C3-C4 -124°; N2-C1-N8-C9 40°	0.99

## C(=N\c1cncs1)/N1CN[C@@]23CCCS[C@@H]2CN[C@@H]13

conformer	shape	relative energy (kcal/mol)
1	C1-N2-C3-C4 -177°; N2-C1-N8-C9 -14°; N10 on C11 equatorial; C19 on C11 axial; C17 on C16 equatorial	0.00
2	C1-N2-C3-C4 41°; N2-C1-N8-C9 -5°	0.09
3	C1-N2-C3-C4 -45°; N2-C1-N8-C9 -8°	0.45
4	C1-N2-C3-C4 43°; N2-C1-N8-C9 -12°; N10 on C11 equatorial; C19 on C11 axial; C17 on C16 equatorial	0.86
5	C1-N2-C3-C4 43°; N2-C1-N8-C9 -173°	1.15

## C(=N\c1cncs1)/N1CN[C@@]23CCCS[C@@H]2CN[C@H]13

conformer	shape	relative energy (kcal/mol)
1	C1-N2-C3-C4 -172°; N2-C1-N8-C9 -150°; N10 on C11 axial; C19 on C11 equatorial; C17 on C16 axial	0.00
2	C1-N2-C3-C4 43°; N2-C1-N8-C9 -16°; N10 on C11 axial; C19 on C11 equatorial; C17 on C16 axial	0.37
3	C1-N2-C3-C4 -46°; N2-C1-N8-C9 -151°; N10 on C11 axial; C19 on C11 equatorial; C17 on C16 axial	0.60
4	C1-N2-C3-C4 -42°; N2-C1-N8-C9 11°; N10 on C11 axial; C19 on C11 equatorial; C17 on C16 axial	0.67
5	C1-N2-C3-C4 43°; N2-C1-N8-C9 16°; N10 on C11 axial; C19 on C11 equatorial; C17 on C16 axial	1.71

## C[C@@H](C[C@@H]1CO1)OC(=O)CC#N

conformer	shape	relative energy (kcal/mol)
1	C1-C2-C3-C4 -179°; C2-C3-C4-C5 140°; C1-C2-O7-C8 84°; C2-O7-C8-O9 -4°; O7-C8-C10-C11 -40°	0.00
2	C1-C2-C3-C4 74°; C2-C3-C4-C5 150°; C1-C2-O7-C8 167°; C2-O7-C8-O9 -9°; O7-C8-C10-C11 40°	0.01
3	C1-C2-C3-C4 -180°; C2-C3-C4-C5 139°; C1-C2-O7-C8 82°; C2-O7-C8-O9 -2°; O7-C8-C10-C11 -20°	0.06
4	C1-C2-C3-C4 -69°; C2-C3-C4-C5 149°; C1-C2-O7-C8 157°; C2-O7-C8-O9 0°; O7-C8-C10-C11 178°	0.96

## C=CO[C@@H](/C=C/CC)CC

conformer	shape	relative energy (kcal/mol)
1	C1-C2-O3-C4 0°; C2-O3-C4-C5 76°; O3-C4-C5-C6 -131°; C5-C6-C7-C8 118°; O3-C4-C9-C10 174°	0.00
2	C1-C2-O3-C4 -7°; C2-O3-C4-C5 81°; O3-C4-C5-C6 7°; C5-C6-C7-C8 119°; O3-C4-C9-C10 64°	0.05
3	C1-C2-O3-C4 0°; C2-O3-C4-C5 158°; O3-C4-C5-C6 -126°; C5-C6-C7-C8 118°; O3-C4-C9-C10 170°	0.61
4	C1-C2-O3-C4 -176°; C2-O3-C4-C5 69°; O3-C4-C5-C6 -123°; C5-C6-C7-C8 -1°; O3-C4-C9-C10 61°	0.61
5	C1-C2-O3-C4 -6°; C2-O3-C4-C5 79°; O3-C4-C5-C6 12°; C5-C6-C7-C8 0°; O3-C4-C9-C10 176°	0.82